A distorted molecule: calculated positions (Å) and forces (kJ/mol/Å, ±0.9); atoms in the order of the SMILES, hydrogens last

C#CCCOC(=S)CC(C)=O

Energy above the relaxed shape: 24.4 kJ/mol

21
positions, forces
C 2.634 -4.108 -0.036 -97.8 220.6 9.7
C 2.127 -2.985 -0.027 68.9 -271.9 5.5
C 1.397 -1.735 -0.005 78.2 153.1 -142.4
C -0.005 -1.845 0.541 52.3 -97.8 32.3
O -0.631 -0.589 0.653 22.3 3.8 -7.2
C -1.172 -0.070 -0.437 -50.2 45.6 39.6
S -1.425 -0.782 -1.860 7.0 -29.4 -53.1
C -1.601 1.323 -0.123 -0.3 43.2 -51.5
C -0.418 2.279 -0.145 139.4 -35.6 -86.7
C -0.699 3.714 0.092 -229.0 56.8 71.7
O 0.719 1.894 -0.377 -84.5 2.4 25.2
H 3.089 -5.068 -0.009 5.1 2.6 -4.9
H 1.979 -1.007 0.579 -27.9 -9.0 -10.9
H 1.363 -1.319 -1.063 -1.7 -42.1 116.4
H 0.056 -2.213 1.550 -13.2 -18.9 37.9
H -0.565 -2.543 -0.067 -36.9 6.0 -9.0
H -2.372 1.635 -0.840 27.9 8.2 24.9
H -1.998 1.388 0.877 -34.7 -13.7 40.7
H 0.144 4.355 0.025 86.4 18.7 -14.1
H -1.491 4.092 -0.608 61.5 -41.4 56.4
H -1.134 3.816 1.123 27.2 -1.3 -80.6